# Conformers, calculated (gas phase, atoms numbered as in the SMILES, hydrogens last, ±0.4 kJ/mol)

## CO[C@H]1[C@@H](S)O[C@]2(CC(=O)[C@@H]3CCSCO3)CCC[C@@H]12

{"conformer": "1", "shape": "C1-O2-C3-C4 105°; C3-C4-S5-H26 47°; O6-C7-C8-C9 -62°; C7-C8-C9-O10 -81°; C8-C9-C11-C12 168°; C9 on C11 equatorial", "energy_above_the_lowest_kj_per_mol": 0.00}
{"conformer": "2", "shape": "C1-O2-C3-C4 164°; C3-C4-S5-H26 -170°; O6-C7-C8-C9 -165°; C7-C8-C9-O10 -92°; C8-C9-C11-C12 130°; C9 on C11 equatorial", "energy_above_the_lowest_kj_per_mol": 19.60}
{"conformer": "3", "shape": "C1-O2-C3-C4 150°; C3-C4-S5-H26 35°; O6-C7-C8-C9 -179°; C7-C8-C9-O10 46°; C8-C9-C11-C12 108°; C9 on C11 equatorial", "energy_above_the_lowest_kj_per_mol": 20.58}
{"conformer": "4", "shape": "C1-O2-C3-C4 159°; C3-C4-S5-H26 49°; O6-C7-C8-C9 -57°; C7-C8-C9-O10 -84°; C8-C9-C11-C12 174°", "energy_above_the_lowest_kj_per_mol": 21.29}

## CC#CC(=O)/C=C\[C@H](O)CF

{"conformer": "1", "shape": "C3-C4-C6-C7 -166°; C6-C7-C8-O9 -66°; C7-C8-O9-H18 71°; C7-C8-C10-F11 -57°; hydrogen bond O9-H···O5 1.91 Å", "energy_above_the_lowest_kj_per_mol": 0.00}
{"conformer": "2", "shape": "C3-C4-C6-C7 164°; C6-C7-C8-O9 -156°; C7-C8-O9-H18 -173°; C7-C8-C10-F11 174°", "energy_above_the_lowest_kj_per_mol": 0.11}
{"conformer": "3", "shape": "C3-C4-C6-C7 166°; C6-C7-C8-O9 -152°; C7-C8-O9-H18 -77°; C7-C8-C10-F11 65°", "energy_above_the_lowest_kj_per_mol": 2.95}
{"conformer": "4", "shape": "C3-C4-C6-C7 -162°; C6-C7-C8-O9 -73°; C7-C8-O9-H18 70°; C7-C8-C10-F11 52°; hydrogen bond O9-H···O5 1.99 Å", "energy_above_the_lowest_kj_per_mol": 4.00}
{"conformer": "5", "shape": "C3-C4-C6-C7 -177°; C6-C7-C8-O9 40°; C7-C8-O9-H18 -57°; C7-C8-C10-F11 -56°; hydrogen bond O9-H···O5 1.79 Å", "energy_above_the_lowest_kj_per_mol": 4.68}

## COCCC(=O)N(C)CCO

{"conformer": "1", "shape": "C1-O2-C3-C4 178°; O2-C3-C4-C5 -72°; C3-C4-C5-O6 -71°; C4-C5-N7-C8 178°; C5-N7-C9-C10 -106°; hydrogen bond O11-H···O2 1.86 Å", "energy_above_the_lowest_kj_per_mol": 0.00}
{"conformer": "2", "shape": "C1-O2-C3-C4 -174°; O2-C3-C4-C5 68°; C3-C4-C5-O6 75°; C4-C5-N7-C8 12°; C5-N7-C9-C10 -86°; hydrogen bond O11-H···O6 1.88 Å", "energy_above_the_lowest_kj_per_mol": 1.12}
{"conformer": "3", "shape": "C1-O2-C3-C4 -179°; O2-C3-C4-C5 -180°; C3-C4-C5-O6 -4°; C4-C5-N7-C8 4°; C5-N7-C9-C10 -87°; hydrogen bond O11-H···O6 1.92 Å", "energy_above_the_lowest_kj_per_mol": 4.39}
{"conformer": "4", "shape": "C1-O2-C3-C4 -177°; O2-C3-C4-C5 179°; C3-C4-C5-O6 -87°; C4-C5-N7-C8 -6°; C5-N7-C9-C10 88°; hydrogen bond O11-H···O6 1.94 Å", "energy_above_the_lowest_kj_per_mol": 8.23}
{"conformer": "5", "shape": "C1-O2-C3-C4 180°; O2-C3-C4-C5 179°; C3-C4-C5-O6 1°; C4-C5-N7-C8 178°; C5-N7-C9-C10 -102°", "energy_above_the_lowest_kj_per_mol": 11.67}

## O=C(CC(F)(F)F)N[C@H]1CCOCNC1

{"conformer": "1", "shape": "O1-C2-C3-C4 121°; C2-C3-C4-F5 -51°; O1-C2-N8-C9 -9°; C2-N8-C9-C10 144°; hydrogen bond N8-H···O12 2.21 Å", "energy_above_the_lowest_kj_per_mol": 0.00}
{"conformer": "2", "shape": "O1-C2-C3-C4 123°; C2-C3-C4-F5 70°; O1-C2-N8-C9 -6°; C2-N8-C9-C10 -71°; hydrogen bond N14-H···O1 2.18 Å", "energy_above_the_lowest_kj_per_mol": 7.96}
{"conformer": "3", "shape": "O1-C2-C3-C4 -131°; C2-C3-C4-F5 52°; O1-C2-N8-C9 3°; C2-N8-C9-C10 156°", "energy_above_the_lowest_kj_per_mol": 8.95}
{"conformer": "4", "shape": "O1-C2-C3-C4 123°; C2-C3-C4-F5 -171°; O1-C2-N8-C9 -5°; C2-N8-C9-C10 159°", "energy_above_the_lowest_kj_per_mol": 12.92}
{"conformer": "5", "shape": "O1-C2-C3-C4 -128°; C2-C3-C4-F5 172°; O1-C2-N8-C9 3°; C2-N8-C9-C10 156°", "energy_above_the_lowest_kj_per_mol": 16.26}

## CSC1=C[C@H](c2ccc(Cl)cc2)C1

{"conformer": "1", "shape": "C1-S2-C3-C4 -1°; C4-C5-C6-C7 142°", "energy_above_the_lowest_kj_per_mol": 0.00}
{"conformer": "2", "shape": "C1-S2-C3-C4 159°; C4-C5-C6-C7 144°", "energy_above_the_lowest_kj_per_mol": 6.92}
{"conformer": "3", "shape": "C1-S2-C3-C4 -169°; C4-C5-C6-C7 140°", "energy_above_the_lowest_kj_per_mol": 8.09}